Calculated vibrations (isolated molecules, harmonic):

Cc1nc2ccc(Br)cc2[nH]1, C8H7BrN2

Frequencies (harmonic, cm-1): 80, 84, 166, 181, 269, 269, 302, 354, 427, 445, 484, 543, 604, 673, 685, 692, 766, 830, 856, 857, 923, 964, 988, 1031, 1068, 1072, 1142, 1214, 1245, 1299, 1307, 1353, 1407, 1429, 1484, 1491, 1494, 1514, 1595, 1626, 1669, 3048, 3112, 3166, 3205, 3211, 3219, 3674
Zero-point energy: 85.1 kcal/mol
Entropy at 298.15 K (vibrations below 60 cm^-1 counted as 60): 407.5 J/(mol K)
Rotational constants (GHz): 3.083, 0.348, 0.314

C[C@@H]1CC(=O)N(Cl)C1, C5H8ClNO

Frequencies (harmonic, cm-1): 102, 134, 186, 211, 244, 285, 406, 429, 511, 576, 625, 741, 863, 901, 949, 974, 981, 1090, 1126, 1168, 1199, 1200, 1243, 1263, 1282, 1361, 1367, 1406, 1422, 1472, 1506, 1508, 1534, 1806, 3012, 3035, 3047, 3059, 3110, 3115, 3118, 3136
Zero-point energy: 81.1 kcal/mol
Entropy at 298.15 K (vibrations below 60 cm^-1 counted as 60): 368.5 J/(mol K)
Rotational constants (GHz): 3.091, 1.243, 0.921